# Calculated bond dissociation enthalpies (gas phase, 298.15 K, from a machine-learned potential, ±0.02 eV)

## Cc1ncc(CO)s1

bond,radicals formed,bond dissociation enthalpy (eV)
C-O,[CH2]c1cnc(C)s1 + [OH],3.441
C-H,Cc1ncc([CH]O)s1 + [H],3.583
C-H,[CH2]c1ncc(CO)s1 + [H],3.859
C-C,[CH3] + OCc1cn[c]s1,4.524
C-C,Cc1nc[c]s1 + [CH2]O,4.550
O-H,Cc1ncc(C[O])s1 + [H],4.620
C-H,Cc1n[c]c(CO)s1 + [H],4.956

## N#CC(N)(CO)CCF

bond,radicals formed,bond dissociation enthalpy (eV)
C-C,N#C[C](N)CCF + [CH2]O,3.119
C-C,N#C[C](N)CO + [CH2]CF,3.290
C-N,N#C[C](CO)CCF + [NH2],3.514
C-C,[CH2]C(N)(C#N)CO + [CH2]F,4.088
C-O,[CH2]C(N)(C#N)CCF + [OH],4.238
C-H,N#CC(N)([CH]O)CCF + [H],4.258
C-H,N#CC(N)(CO)C[CH]F + [H],4.353
C-H,N#CC(N)([CH]CF)CO + [H],4.421
N-H,N#CC([NH])(CO)CCF + [H],4.502
O-H,N#CC(N)(C[O])CCF + [H],4.723
C-C,[C]#N + N[C](CO)CCF,4.851
C-F,[CH2]CC(N)(C#N)CO + [F],4.880

## C=CC1(SC)CCCN1

bond,radicals formed,bond dissociation enthalpy (eV)
C-S,C=C[C]1CCCN1 + C[S],2.237
C-S,C=CC1([S])CCCN1 + [CH3],3.190
C-C,[CH]=C + CS[C]1CCCN1,3.928
C-H,C=CC1(SC)CC[CH]N1 + [H],3.983
N-H,C=CC1(SC)CCC[N]1 + [H],3.984
C-H,[CH2]SC1(C=C)CCCN1 + [H],4.037
C-H,C=CC1(SC)[CH]CCN1 + [H],4.216
C-H,C=CC1(SC)C[CH]CN1 + [H],4.233
C-H,C=[C]C1(SC)CCCN1 + [H],4.752
C-H,[CH]=CC1(SC)CCCN1 + [H],4.839